# Reaction thermochemistry (calculated, isolated molecules, 298.15 K, ±1.8 to 4 kJ/mol)

reaction,heat of reaction (kJ/mol),Gibbs energy of reaction (kJ/mol)
NC(=O)N1CCC(Cl)CC1 ⇌ N#CN1CCC(Cl)CC1 + O (water),124,75
N#CN1CC=CCC1 + Cl (hydrogen chloride) ⇌ N#CN1CCC(Cl)CC1,-70,-22
C#CCC(=O)Nc1cc(OC(C)=O)ccc1[N+](=O)[O-] + O (water) ⇌ C#CCC(=O)Nc1cccc(OC(C)=O)c1 + O[N+](=O)[O-] (nitric acid),124,116
C#CCC(=O)Nc1cccc(OC(C)=O)c1[N+](=O)[O-] + O (water) ⇌ C#CCC(=O)Nc1cccc(OC(C)=O)c1 + O[N+](=O)[O-] (nitric acid),107,97
COC(=O)C(C)(C)CCCl + Cl (hydrogen chloride) ⇌ CCC(C)(C)C(=O)OC + ClCl (chlorine),118,116
CCC(C)(CCl)C(=O)OC + Cl (hydrogen chloride) ⇌ CCC(C)(C)C(=O)OC + ClCl (chlorine),119,116
NC1(Br)CCC1 ⇌ NC1=CCC1 + Br (hydrogen bromide),86,40
NC1(O)CCC1 ⇌ NC1=CCC1 + O (water),64,16
O=CN1CCC(c2ccccc2Cl)CC1 + Cl (hydrogen chloride) ⇌ O=CN1CCC(c2ccccc2)CC1 + ClCl (chlorine),121,119
O=CN1CCC(Cl)(c2ccccc2)CC1 + Cl (hydrogen chloride) ⇌ O=CN1CCC(c2ccccc2)CC1 + ClCl (chlorine),127,122
CSC(N)C(=O)NC=O + [H][H] (hydrogen) ⇌ CSC(N)C(=O)NCO,-46,-8
CSC(C)N + O=CNCO ⇌ CSC(N)C(=O)NCO + C (methane),-37,-26